# Acidities of CCc1ccc2c(C)c[nH]c2c1 (computed, gas phase, 298.15 K, ±2 kJ/mol)

ion formed: atom, deprotonation enthalpy (kJ/mol)
CCc1ccc2c(C)c[n-]c2c1: N, 1469